Computed positions (Å), displacements from the relaxed shape (Å), forces (kcal/mol/Å, ±0.2) and work on the way back, half of force times distance (kcal/mol), distorted molecules. Atoms in the order of the SMILES, hydrogens last

**C/C(=C\c1ccc([N+](=O)[O-])cc1)C1CCC1**

{"atoms": ["C", "C", "C", "C", "C", "C", "C", "N", "O", "O", "C", "C", "C", "C", "C", "C", "H", "H", "H", "H", "H", "H", "H", "H", "H", "H", "H", "H", "H", "H", "H"],
 "positions": [[-1.747, -0.985, -0.72], [-0.44, -1.214, 0.098], [0.537, -0.222, 0.236], [0.58, 1.02, -0.528], [1.064, 2.153, 0.145], [1.211, 3.305, -0.459], [0.837, 3.494, -1.797], [0.95, 4.793, -2.419], [1.213, 5.797, -1.736], [0.566, 4.931, -3.612], [0.333, 2.46, -2.516], [0.248, 1.175, -1.825], [-0.303, -2.373, 0.83], [0.708, -2.689, 1.885], [-0.31, -3.471, 2.695], [-1.464, -2.749, 1.896], [-1.728, -0.015, -1.021], [-1.66, -1.558, -1.622], [-2.541, -1.411, -0.094], [1.463, -0.421, 0.777], [1.421, 2.118, 1.161], [1.552, 4.236, 0.035], [-0.002, 2.582, -3.587], [-0.084, 0.41, -2.589], [-0.238, -3.366, 0.12], [0.956, -1.789, 2.451], [1.686, -3.149, 1.691], [-0.264, -4.615, 2.432], [-0.325, -3.422, 3.802], [-2.31, -3.306, 1.623], [-1.644, -1.91, 2.51]],
 "displacements": [[-0.055, 0.025, -0.015], [-0.014, -0.054, 0.008], [-0.012, 0.019, 0.075], [-0.034, -0.031, 0.012], [-0.04, -0.016, -0.002], [0.021, -0.105, 0.004], [0.044, -0.029, -0.01], [0.07, -0.037, 0.026], [-0.071, 0.023, 0.044], [0.024, 0.032, 0.006], [0.003, 0.024, -0.003], [0.001, -0.028, 0.057], [0.034, 0.07, -0.023], [-0.027, -0.001, -0.049], [0.01, 0.029, -0.022], [-0.05, 0.005, -0.031], [0.131, -0.024, 0.02], [0.02, 0.108, -0.043], [0.002, -0.096, 0.0], [0.082, 0.016, -0.05], [0.009, 0.057, -0.017], [-0.004, -0.042, -0.025], [-0.057, 0.018, -0.039], [-0.002, 0.067, -0.143], [0.084, -0.092, -0.02], [-0.016, -0.023, -0.013], [0.028, 0.033, 0.051], [0.026, -0.062, -0.011], [0.001, -0.008, 0.001], [-0.01, 0.002, 0.001], [0.071, -0.072, 0.073]],
 "forces": [[49.6, -75.2, 45.7], [26.2, 120.2, -41.0], [-30.2, -46.2, -27.1], [5.4, -6.2, 31.6], [9.1, -43.4, 36.0], [11.6, 111.1, -30.6], [4.7, -2.1, 0.3], [-36.5, 60.4, -30.4], [9.0, -33.0, -1.1], [20.9, -22.0, 34.8], [-11.5, -40.7, -9.2], [-24.7, 23.8, -106.4], [-34.7, -152.4, 5.8], [35.8, 19.8, 39.4], [-16.6, -69.2, -9.8], [77.0, -8.1, 5.5], [-22.0, 65.7, -8.1], [-3.1, -14.7, -11.4], [-5.0, 18.0, -11.0], [-11.2, -2.0, 5.8], [-5.9, -10.8, 5.5], [-1.2, -21.4, -2.2], [12.8, -5.3, 34.9], [8.8, 6.8, 39.8], [-11.5, 51.4, 26.1], [-1.2, 5.9, 0.8], [-10.8, -1.1, -10.8], [-2.7, 47.4, 8.6], [2.1, 5.7, -16.3], [-25.0, -11.9, -10.0], [-19.3, 29.6, 5.0]],
 "work": [[2.6], [3.6], [1.3], [-0.2], [-0.1], [5.8], [-0.1], [2.8], [0.7], [0.0], [0.5], [3.4], [6.0], [1.5], [1.0], [2.0], [2.3], [0.6], [0.9], [0.6], [0.4], [-0.5], [1.1], [2.6], [3.1], [0.1], [0.4], [1.6], [0.0], [-0.1], [1.6]]}

Sum of the work: 45.3 kcal/mol. Energy above the relaxed shape: 45.8 kcal/mol

**CC#CN(CC)C(=O)O**

{"atoms": ["C", "C", "C", "N", "C", "C", "C", "O", "O", "H", "H", "H", "H", "H", "H", "H", "H", "H"],
 "positions": [[2.869, -1.116, 1.387], [1.66, -0.466, 0.888], [0.649, 0.069, 0.515], [-0.46, 0.67, 0.019], [-0.634, 0.735, -1.435], [-1.236, -0.542, -1.989], [-1.507, 1.048, 0.817], [-2.549, 1.495, 0.402], [-1.234, 0.869, 2.122], [3.024, -2.077, 0.901], [2.781, -1.291, 2.458], [3.749, -0.498, 1.215], [-1.276, 1.588, -1.639], [0.35, 0.925, -1.857], [-1.324, -0.478, -3.072], [-0.609, -1.398, -1.743], [-2.148, -0.689, -1.605], [-2.024, 1.167, 2.587]],
 "displacements": [[0.0, 0.0, 0.0], [0.0, 0.0, 0.0], [0.0, 0.0, 0.0], [0.0, 0.0, 0.0], [0.0, 0.0, 0.0], [0.0, 0.0, 0.0], [0.0, 0.0, 0.0], [0.0, 0.0, 0.0], [0.0, 0.0, 0.0], [0.0, 0.0, 0.0], [0.0, 0.0, 0.0], [0.0, 0.0, 0.0], [0.0, 0.0, 0.0], [0.0, 0.0, 0.0], [0.0, 0.0, 0.0], [0.0, 0.0, 0.0], [0.08, 0.012, -0.033], [0.0, 0.0, 0.0]],
 "forces": [[0.3, 0.4, -0.3], [0.5, -0.5, 0.4], [-0.7, 0.5, -0.3], [-0.1, -0.1, 0.4], [0.9, 0.4, -1.2], [75.8, 12.0, -31.7], [0.6, -0.4, 0.0], [-0.2, 0.2, -0.4], [-0.8, 0.4, 0.9], [0.0, -0.1, 0.0], [0.0, 0.0, 0.0], [-0.3, -0.2, 0.1], [0.3, -0.5, 0.2], [0.1, 0.5, 0.1], [1.6, 0.1, -0.6], [1.5, 0.4, -0.8], [-80.2, -12.7, 33.8], [0.8, -0.2, -0.6]],
 "work": [[0.0], [0.0], [0.0], [0.0], [0.0], [0.0], [0.0], [0.0], [0.0], [0.0], [0.0], [0.0], [0.0], [0.0], [0.0], [0.0], [3.8], [0.0]]}

Sum of the work: 3.8 kcal/mol. Energy above the relaxed shape: 3.6 kcal/mol

**CP(C)[C@@H]1C=C1C(C)(C)C**

{"atoms": ["C", "P", "C", "C", "C", "C", "C", "C", "C", "C", "H", "H", "H", "H", "H", "H", "H", "H", "H", "H", "H", "H", "H", "H", "H", "H", "H"],
 "positions": [[-0.283, -1.639, 2.354], [-1.575, -0.792, 1.398], [-2.474, -0.091, 2.747], [-0.686, 0.626, 0.793], [-1.026, 1.615, -0.289], [-0.116, 0.766, -0.601], [0.93, 0.241, -1.488], [2.251, 0.49, -0.942], [0.731, 0.994, -2.896], [0.7, -1.186, -1.758], [-0.711, -2.421, 2.916], [0.151, -1.023, 2.998], [0.361, -2.147, 1.661], [-1.834, 0.514, 3.423], [-3.035, -0.776, 3.426], [-3.307, 0.679, 2.4], [-0.082, 1.11, 1.712], [-1.787, 2.342, -0.559], [3.019, -0.015, -1.612], [2.498, 1.555, -0.706], [2.319, -0.043, 0.021], [-0.222, 0.887, -3.267], [0.965, 2.114, -2.749], [1.524, 0.635, -3.611], [1.356, -1.679, -2.485], [0.648, -1.765, -0.83], [-0.324, -1.325, -2.167]],
 "displacements": [[0.033, 0.032, 0.032], [0.029, -0.021, 0.035], [0.029, -0.076, -0.033], [-0.069, -0.051, -0.055], [0.077, 0.023, -0.029], [0.001, -0.052, -0.026], [0.045, -0.046, 0.042], [-0.029, 0.028, -0.016], [-0.049, -0.051, -0.046], [0.091, 0.016, -0.007], [0.068, 0.062, 0.033], [-0.048, -0.015, -0.022], [-0.054, -0.041, 0.019], [-0.011, 0.0, -0.028], [-0.013, 0.014, 0.083], [-0.061, -0.008, -0.005], [-0.068, -0.011, 0.065], [0.03, -0.011, -0.051], [-0.012, -0.057, -0.016], [-0.01, 0.038, 0.065], [-0.032, 0.005, -0.014], [-0.007, -0.047, 0.013], [-0.009, 0.007, -0.046], [0.016, -0.024, -0.046], [0.011, -0.064, -0.043], [-0.026, -0.014, -0.018], [0.063, 0.032, -0.003]],
 "forces": [[-39.5, -43.6, -66.7], [-21.1, -35.8, -32.4], [-59.8, 61.1, 38.2], [48.4, 43.5, 53.8], [-35.9, 0.7, -3.8], [9.1, -3.6, 12.1], [-41.5, 45.1, -71.8], [67.3, -6.7, 23.6], [94.5, 34.0, 40.7], [-41.7, -51.3, -2.9], [-20.1, -21.5, 15.6], [54.6, 62.2, 57.6], [17.5, 2.9, -4.8], [-1.8, -5.7, -7.3], [12.9, 1.0, -18.1], [38.7, -36.2, 8.5], [-19.7, -20.2, -41.9], [11.0, -2.5, 1.4], [-15.7, 23.1, 17.6], [-4.6, -18.9, -13.9], [3.1, 3.2, -3.6], [-48.7, -9.2, -20.0], [-12.0, -36.8, -4.0], [-22.2, 3.3, 13.2], [6.0, 9.7, 8.2], [10.1, -1.7, -1.2], [11.1, 3.9, 1.9]],
 "work": [[2.4], [0.5], [3.8], [4.3], [1.3], [0.1], [3.5], [1.3], [4.1], [2.3], [1.1], [2.4], [0.6], [-0.1], [0.8], [1.1], [0.6], [-0.1], [0.7], [0.8], [0.0], [-0.3], [0.0], [0.5], [0.5], [0.1], [-0.4]]}

Sum of the work: 31.7 kcal/mol. Energy above the relaxed shape: 31.7 kcal/mol

**C=CO[C@@H](/C=C/C(=O)OC)Cc1ccccc1**

{"atoms": ["C", "C", "O", "C", "C", "C", "C", "O", "O", "C", "C", "C", "C", "C", "C", "C", "C", "H", "H", "H", "H", "H", "H", "H", "H", "H", "H", "H", "H", "H", "H", "H", "H"],
 "positions": [[3.065, -1.613, 1.846], [1.971, -2.375, 1.979], [0.708, -2.142, 1.704], [0.259, -0.848, 1.34], [0.597, -0.651, -0.192], [0.889, -1.676, -1.054], [1.244, -1.451, -2.518], [1.467, -2.319, -3.212], [0.96, -0.094, -2.903], [1.217, 0.054, -4.246], [-1.158, -0.705, 1.528], [-1.685, 0.734, 1.313], [-2.333, 1.002, 0.113], [-2.832, 2.206, -0.249], [-2.501, 3.237, 0.63], [-1.899, 2.987, 1.867], [-1.403, 1.725, 2.166], [3.024, -0.572, 1.319], [4.047, -2.039, 2.019], [2.135, -3.416, 2.344], [0.845, -0.175, 1.951], [0.503, 0.404, -0.572], [1.2, -2.643, -0.729], [1.13, 1.214, -4.401], [0.534, -0.478, -4.834], [2.233, -0.055, -4.478], [-1.655, -1.515, 0.974], [-1.245, -0.906, 2.613], [-2.591, 0.078, -0.688], [-3.305, 2.35, -1.174], [-2.908, 4.261, 0.367], [-1.648, 3.819, 2.497], [-0.905, 1.511, 3.092]],
 "displacements": [[0.027, 0.007, 0.068], [-0.021, 0.051, 0.021], [0.024, 0.04, 0.023], [-0.082, 0.027, 0.093], [-0.018, 0.004, 0.017], [-0.087, -0.059, 0.005], [0.045, -0.064, -0.018], [-0.046, -0.061, 0.062], [-0.055, 0.013, -0.035], [-0.014, -0.087, 0.014], [-0.01, 0.004, -0.036], [-0.028, 0.065, 0.07], [0.011, 0.078, 0.055], [-0.045, -0.001, -0.004], [0.042, -0.018, -0.005], [-0.043, -0.026, 0.046], [0.014, -0.003, 0.046], [0.056, 0.067, -0.018], [0.036, -0.06, -0.053], [0.035, 0.003, -0.028], [-0.061, -0.033, 0.118], [0.033, 0.05, 0.001], [0.07, -0.007, 0.006], [0.073, 0.013, -0.004], [-0.005, -0.034, 0.026], [-0.016, 0.068, 0.059], [0.045, -0.052, -0.029], [0.033, 0.017, -0.013], [-0.057, -0.033, -0.058], [0.018, -0.036, -0.008], [-0.018, 0.01, -0.036], [0.02, -0.003, -0.015], [-0.015, -0.032, 0.044]],
 "forces": [[-7.9, 51.5, -37.3], [51.0, -30.2, 12.8], [-50.5, -9.9, 6.1], [89.8, -2.8, -75.0], [-0.4, 0.9, -1.7], [23.8, 59.7, 7.0], [-87.5, 128.3, 125.4], [45.5, -96.0, -103.5], [19.4, -63.1, 40.5], [-1.6, 112.4, -8.6], [-49.9, 5.7, 49.7], [11.0, -80.0, -51.4], [-31.0, -101.0, -65.2], [31.6, 21.1, 32.2], [-39.1, 44.1, -0.2], [14.6, 19.6, -20.4], [-9.0, 28.9, 29.3], [2.5, -46.6, 28.3], [-6.9, 2.3, 4.5], [-11.0, 20.8, -5.8], [1.1, 16.3, -0.4], [0.3, -30.3, 6.7], [-9.1, -13.8, 8.0], [-10.7, -47.6, -2.0], [-15.8, -17.7, -25.4], [31.5, -24.8, -11.0], [-5.4, 15.2, 2.6], [-14.8, -4.1, -7.3], [22.5, 53.8, 56.9], [-14.3, 6.9, -20.9], [19.2, -27.1, 14.1], [-4.0, 4.2, 5.9], [4.8, 3.0, 6.4]],
 "work": [[1.2], [1.2], [0.7], [7.2], [0.0], [2.8], [7.2], [1.3], [1.7], [4.9], [0.6], [4.6], [5.9], [0.8], [1.2], [1.0], [-0.6], [1.7], [0.3], [0.1], [0.3], [0.7], [0.2], [0.7], [0.0], [1.4], [0.6], [0.2], [3.2], [0.2], [0.6], [0.1], [-0.1]]}

Sum of the work: 52.1 kcal/mol. Energy above the relaxed shape: 53.8 kcal/mol